Enthalpies of isomers (calculated, isolated molecules, 298.15 K):

C10H21N3O2 (±3 kJ/mol):

isomer: relative enthalpy (kJ/mol)
- CN[C@H]1CCN(C(=O)O)CN1C(C)(C)C: 0
- CN[C@]12NCCC[C@H]1[C@@H](CCO)OCN2: 89
- CN(C)[C@H]1CO[C@H]2CC[C@](N)(CO)N[C@@H]12: 106
- CC(C)(C)N1CC[C@H](C(=O)OCCN)N1: 115
- CN[C@H]1[C@H](N)[C@H](CN)[C@H]2[C@H](OC)OC[C@@H]12: 116
- CN[C@H](O)C[C@H]1COCN[C@@H]2NCC[C@H]12: 127
- CC(C)(C)[C@H]1C[C@@H](NO)[C@@H]1NC(=O)CN: 166
- C=C(NN)[C@H]1CN[C@@H](CCO)[C@@H]1CCO: 208
- C=CNC[C@]1(N(C)CO)NCC[C@@H]1OC: 209
- CN[C@H]1C[C@]1(O)COCC1CNCNC1: 238
- CCN[C@H]1CCC[C@@H]2C[C@@]21NO[C@H](N)O: 256
- CCO/C=C(/OC)[C@H]1NN[C@H](C)[C@H]1NC: 303

C12H22OSi (±1 kJ/mol):

- C=C/C=C(\C(=O)[Si](C)(C)C)C(C)(C)C: 0
- C=C/C=C(/C(=O)[Si](C)(C)C)C(C)(C)C: 13